Conformers, calculated (isolated molecules, atoms numbered as in the SMILES, hydrogens last, ±0.1 kcal/mol)

**N#CC[C@@H]1CCC=C1c1ccc(Cl)cc1**

| conformer | shape | ΔE (kcal/mol) |
| --- | --- | --- |
| 1 | C2-C3-C4-C5 54°; C7-C8-C9-C10 151° | 0.00 |
| 2 | C2-C3-C4-C5 -67°; C7-C8-C9-C10 159° | 0.16 |
| 3 | C2-C3-C4-C5 61°; C7-C8-C9-C10 140° | 0.43 |
| 4 | C2-C3-C4-C5 -179°; C7-C8-C9-C10 152° | 1.76 |

**C=C[C@@H](CCO)S/C=C/C(C)C**

| conformer | shape | ΔE (kcal/mol) |
| --- | --- | --- |
| 1 | C1-C2-C3-C4 -8°; C2-C3-C4-C5 174°; C3-C4-C5-O6 50°; C4-C5-O6-H21 -84°; C2-C3-S7-C8 -71° | 0.00 |
| 2 | C1-C2-C3-C4 126°; C2-C3-C4-C5 -170°; C3-C4-C5-O6 -78°; C4-C5-O6-H21 61°; C2-C3-S7-C8 69° | 0.23 |
| 3 | C1-C2-C3-C4 127°; C2-C3-C4-C5 -170°; C3-C4-C5-O6 -79°; C4-C5-O6-H21 60°; C2-C3-S7-C8 68° | 0.25 |
| 4 | C1-C2-C3-C4 124°; C2-C3-C4-C5 -68°; C3-C4-C5-O6 -62°; C4-C5-O6-H21 -66°; C2-C3-S7-C8 63° | 0.25 |
| 5 | C1-C2-C3-C4 -10°; C2-C3-C4-C5 -176°; C3-C4-C5-O6 -81°; C4-C5-O6-H21 64°; C2-C3-S7-C8 -68° | 0.34 |

**C=CCCN(C)C(=O)COC(F)(F)F**

| conformer | shape | ΔE (kcal/mol) |
| --- | --- | --- |
| 1 | C1-C2-C3-C4 114°; C2-C3-C4-N5 -61°; C3-C4-N5-C6 100°; C4-N5-C7-O8 5°; N5-C7-C9-O10 57° | 0.00 |
| 2 | C1-C2-C3-C4 -113°; C2-C3-C4-N5 180°; C3-C4-N5-C6 72°; C4-N5-C7-O8 179°; N5-C7-C9-O10 61° | 0.09 |
| 3 | C1-C2-C3-C4 114°; C2-C3-C4-N5 178°; C3-C4-N5-C6 90°; C4-N5-C7-O8 4°; N5-C7-C9-O10 54° | 0.27 |
| 4 | C1-C2-C3-C4 -116°; C2-C3-C4-N5 -178°; C3-C4-N5-C6 -86°; C4-N5-C7-O8 7°; N5-C7-C9-O10 64° | 0.45 |
| 5 | C1-C2-C3-C4 115°; C2-C3-C4-N5 176°; C3-C4-N5-C6 86°; C4-N5-C7-O8 -8°; N5-C7-C9-O10 -54° | 0.46 |